## Conformers (computed, isolated molecules, atoms numbered as in the SMILES, hydrogens last, ±0.1 kcal/mol)

### OCCC[C@H](Br)C(F)F

| conformer | shape | relative energy (kcal/mol) |
| --- | --- | --- |
| 1 | H10-O1-C2-C3 -176°; O1-C2-C3-C4 -53°; C2-C3-C4-C5 -52°; C3-C4-C5-Br6 -60°; C4-C5-C7-F8 -65° | 0.00 |
| 2 | H10-O1-C2-C3 -66°; O1-C2-C3-C4 -61°; C2-C3-C4-C5 -180°; C3-C4-C5-Br6 -68°; C4-C5-C7-F8 -66° | 0.63 |
| 3 | H10-O1-C2-C3 64°; O1-C2-C3-C4 177°; C2-C3-C4-C5 -179°; C3-C4-C5-Br6 -68°; C4-C5-C7-F8 -66° | 0.88 |
| 4 | H10-O1-C2-C3 68°; O1-C2-C3-C4 61°; C2-C3-C4-C5 -174°; C3-C4-C5-Br6 66°; C4-C5-C7-F8 -169° | 0.98 |
| 5 | H10-O1-C2-C3 -179°; O1-C2-C3-C4 63°; C2-C3-C4-C5 -177°; C3-C4-C5-Br6 67°; C4-C5-C7-F8 -51° | 1.01 |

### OCCC[C@H](Br)c1ccccc1

| conformer | shape | relative energy (kcal/mol) |
| --- | --- | --- |
| 1 | H13-O1-C2-C3 -56°; O1-C2-C3-C4 -68°; C2-C3-C4-C5 65°; C3-C4-C5-Br6 179°; C4-C5-C7-C8 -130° | 0.00 |
| 2 | H13-O1-C2-C3 -179°; O1-C2-C3-C4 -66°; C2-C3-C4-C5 77°; C3-C4-C5-Br6 -177°; C4-C5-C7-C8 61° | 0.20 |
| 3 | H13-O1-C2-C3 178°; O1-C2-C3-C4 -63°; C2-C3-C4-C5 179°; C3-C4-C5-Br6 -176°; C4-C5-C7-C8 54° | 0.22 |
| 4 | H13-O1-C2-C3 -178°; O1-C2-C3-C4 62°; C2-C3-C4-C5 -175°; C3-C4-C5-Br6 -63°; C4-C5-C7-C8 -123° | 0.23 |
| 5 | H13-O1-C2-C3 177°; O1-C2-C3-C4 54°; C2-C3-C4-C5 56°; C3-C4-C5-Br6 179°; C4-C5-C7-C8 -130° | 0.30 |

### S[C@H](Br)CCc1ccccc1

| conformer | shape | relative energy (kcal/mol) |
| --- | --- | --- |
| 1 | H12-S1-C2-Br3 71°; S1-C2-C4-C5 -172°; C2-C4-C5-C6 57°; C4-C5-C6-C7 -108° | 0.00 |
| 2 | H12-S1-C2-Br3 -63°; S1-C2-C4-C5 -173°; C2-C4-C5-C6 58°; C4-C5-C6-C7 -105° | 0.03 |
| 3 | H12-S1-C2-Br3 71°; S1-C2-C4-C5 -171°; C2-C4-C5-C6 178°; C4-C5-C6-C7 -87° | 1.17 |
| 4 | H12-S1-C2-Br3 -60°; S1-C2-C4-C5 -172°; C2-C4-C5-C6 180°; C4-C5-C6-C7 -89° | 1.19 |
| 5 | H12-S1-C2-Br3 -179°; S1-C2-C4-C5 -176°; C2-C4-C5-C6 58°; C4-C5-C6-C7 -103° | 1.20 |